# Vibrations of CC(=O)N[C@H](C(=O)[C@H]1CCO[C@H]2CCCN[C@H]21)c1ncc(C)nn1, C16H23N5O3, calculated (gas phase, harmonic)

Harmonic vibrations (cm^-1): 16, 32, 34, 42, 53, 62, 69, 80, 86, 98, 133, 134, 161, 171, 210, 221, 246, 297, 307, 319, 325, 351, 357, 372, 381, 395, 423, 448, 477, 490, 503, 523, 557, 576, 593, 626, 651, 662, 705, 720, 765, 774, 806, 834, 847, 848, 867, 886, 900, 911, 919, 950, 952, 962, 996, 1003, 1013, 1020, 1030, 1046, 1061, 1069, 1082, 1086, 1086, 1100, 1105, 1137, 1149, 1156, 1182, 1205, 1209, 1221, 1244, 1257, 1264, 1271, 1284, 1298, 1320, 1322, 1333, 1340, 1350, 1362, 1371, 1377, 1388, 1391, 1398, 1400, 1406, 1411, 1417, 1422, 1449, 1479, 1480, 1483, 1484, 1492, 1493, 1495, 1500, 1509, 1516, 1540, 1566, 1614, 1734, 1772, 2958, 2978, 3010, 3025, 3032, 3040, 3043, 3049, 3058, 3058, 3077, 3085, 3092, 3097, 3103, 3111, 3116, 3137, 3157, 3158, 3163, 3500, 3617
Zero-point energy: 247.3 kcal/mol
Entropy at 298.15 K (vibrations below 60 cm^-1 counted as 60): 666.8 J/(mol K)
Rotational constants (GHz): 0.339, 0.166, 0.143